# Conformers (computed, gas phase, atoms numbered as in the SMILES, hydrogens last, ±0.1 kcal/mol)

## C1C[C@H]2[C@@H](CNC[C@H]2N[C@H]2SCN[C@@H]3[C@H]4C[C@@H]4CC[C@@H]32)N1

conformer	shape	ΔE (kcal/mol)
1	C7-C8-N9-C10 -107°; C8-N9-C10-S11 66°	0.00
2	C7-C8-N9-C10 -111°; C8-N9-C10-S11 60°	1.40
3	C7-C8-N9-C10 -111°; C8-N9-C10-S11 62°	1.41

## C1C[C@H]2[C@H]3CC[C@H]3SC[C@H]2S1

conformer	shape	ΔE (kcal/mol)
1	differs in other angles	0.00
2	differs in other angles	0.26
3	differs in other angles	0.75
4	differs in other angles	2.57

## C1C[C@H]2[C@H]3CC[C@@H]3SC[C@H]2S1

conformer	shape	ΔE (kcal/mol)
1	C2 on C3 axial; C5 on C4 equatorial; C6 on C7 equatorial; S11 on C10 equatorial	0.00
2	differs in other angles	3.75
3	differs in other angles	4.05